Geometry, computed (gas phase, Å, at the energy minimum):

15
C3H5BF3NO2
H 1.9467 1.8211 2.5183
B 0.9648 0.6928 1.2918
F 0.9072 -1.2129 -2.2308
H 0.1281 1.3651 -0.7559
O 1.3241 -0.4540 1.9218
N -0.2851 -0.7475 -0.3929
H 0.9973 -1.2166 1.4320
H -2.0995 0.4444 -0.5232
C -1.3538 0.0705 0.1629
C -0.3234 -0.9883 -1.7799
O 1.3828 1.9000 1.7459
F -0.8307 0.0181 -2.5158
F -1.0672 -2.0614 -2.0335
H -1.7161 -0.2676 1.1220
C 0.0246 0.6360 0.0373

Structure: OB(O)[C@@H]1C[N@@]1C(F)(F)F

25
C9H12O4
C 0.1601 2.1439 -0.9698
C 0.1216 -1.6049 -2.2745
H 0.3921 -2.6560 -2.2500
C -0.7033 -1.4677 1.2735
C -0.6124 -1.2077 -1.0333
O 0.9473 1.8449 -1.8267
H -1.2610 3.6151 -0.3575
O -0.1884 -1.9136 0.0395
H 1.0317 -1.0072 -2.3249
H 0.9198 -2.5263 2.2885
H 2.3629 1.3957 0.1365
C 1.4578 1.0528 0.6129
H 2.3164 -0.5017 1.6551
C -1.1144 2.8979 -1.1602
H -0.5194 -2.1757 3.3593
C 1.3910 0.0149 1.4398
C 0.0427 -1.9231 2.4740
H -0.4394 0.2472 2.6111
H -1.9273 2.1737 -1.1313
O -1.4617 -0.3562 -0.9669
H -1.7769 -1.3715 1.2931
O 0.3201 1.7873 0.3343
H -1.0993 3.3921 -2.1249
H -0.4893 -1.3776 -3.1413
C 0.1293 -0.4761 2.0436

Structure: CC(=O)O/C=C\[C@@H]1C[C@@H]1OC(C)=O

25
C9H12O4
C -1.0187 -1.5741 1.0464
H -0.1122 -3.4309 0.2790
C -0.3278 -1.2254 -1.3960
H 2.7972 3.0901 -3.1201
O 1.0493 0.5946 -1.9348
C 0.0220 -1.2081 0.0312
H -1.0291 -1.9737 -1.7418
H -0.5802 1.0227 3.9468
H -2.0468 0.1948 4.4461
H 0.8571 -2.5780 1.5748
O 1.1790 1.3397 -4.0645
H 3.3179 1.8934 -1.9089
C 0.1012 -2.5143 0.8077
C -1.7338 0.2191 2.3451
C -1.6257 0.8605 3.6953
C 1.5078 1.4212 -2.9138
C 0.1495 -0.3862 -2.3104
H 0.7139 -0.4405 0.3442
H -0.1086 -0.3983 -3.3562
H -2.0149 -1.8076 0.7018
H 1.9813 2.9733 -1.5392
C 2.4660 2.4170 -2.3382
O -2.3966 0.6169 1.4259
H -2.1650 1.8005 3.6904
O -0.9827 -0.9068 2.2890

Structure: CC(=O)O/C=C\[C@@H]1C[C@H]1OC(C)=O

22
C6H14OS
H -0.0479 0.5686 -1.2379
C -0.3400 2.4008 1.6744
H -1.1017 -3.4329 -2.4148
H 1.7894 2.2355 1.7841
H -1.5462 1.2196 0.7454
H -0.6877 -3.1890 -0.7187
C -0.4841 -2.8507 -1.7330
H 1.1796 -0.7101 -1.1920
H 0.5608 -3.0719 -1.9534
H 1.1284 1.9849 0.1792
C 1.0643 0.2626 1.4897
H 2.0304 -0.1207 1.1590
H -1.8081 -1.1483 -1.6637
H -0.6033 2.0507 2.6795
C -0.7610 -1.3620 -1.8873
O -1.4060 2.1734 0.7694
H -0.5991 -1.0643 -2.9249
C 0.1260 -0.4833 -1.0146
H 0.9823 0.0604 2.5587
H -0.2207 3.4815 1.7252
C 0.9696 1.7628 1.2355
S -0.2250 -0.7675 0.7401

Structure: CCCSCCCO

17
C6H6N2O3
H 1.7927 -0.0982 1.1247
H 2.5953 -0.5481 -1.0260
C 0.7203 -0.1429 1.0165
N -1.9524 0.1470 -1.5420
O -2.1477 -0.8563 -2.2062
C -1.4660 -0.4460 1.9647
O -2.2545 1.2884 -1.8449
C -1.2780 -0.0391 -0.2447
H 0.3478 -0.5405 3.0962
H -2.1224 -0.6350 2.8013
N -2.0603 -0.2701 0.7759
C 2.1489 0.3906 -1.3556
H 2.4659 1.2022 -0.7000
C 0.1168 0.0436 -0.2196
O 0.7333 0.2927 -1.3882
H 2.4528 0.6027 -2.3737
C -0.0925 -0.3911 2.1216

Structure: COc1cccnc1[N+](=O)[O-]

20
C9H9FS
F -1.5721 -2.5967 -3.0659
H 2.4365 2.4037 3.3442
C 1.8636 2.1542 2.4675
C -0.7682 0.2848 0.2340
C 1.9182 2.7312 1.2312
C -1.2018 -2.7526 -1.7355
H -0.1401 -3.0017 -1.7130
H -1.7788 -3.5859 -1.3368
H 0.8935 2.4405 -0.7145
C -1.4655 -1.4927 -0.9773
H 0.4033 -0.2900 -1.7039
H -1.7862 0.6490 0.3624
C 1.0111 2.1327 0.3138
C -0.4450 -0.4045 -1.0538
H 0.1479 -1.8123 0.6951
H -2.5134 -1.2078 -0.9106
C -0.5805 -1.2014 0.1926
S 0.7141 0.8874 2.5182
C 0.2852 1.1139 0.8675
H 2.5784 3.5481 0.9850

Structure: FC[C@H]1[C@@H]2[C@@H](c3cccs3)[C@H]12